# Bonds broken and formed, calculated (gas phase, 298.15 K, bond dissociation enthalpies in kJ/mol, machine-learned potential, ±3 kJ/mol)

C#CCC(C=O)C=CC=C + ClCl → C#CCl + C=CC=CC(C=O)CCl; broken C-C in C#CCC(C=O)C=CC=C 526.1, Cl-Cl in ClCl 242.0; formed C-Cl in C#CCl 458.6, C-Cl in C=CC=CC(C=O)CCl 354.3; ΔH 768.1 - 812.9 = -44.8 kJ/mol

Nc1cccnc1C(=O)Nc1nncc2c1CCCCC2 + CCl → C + Nc1cccnc1C(=O)Nc1nncc2c1C(Cl)CCCC2; broken H-C in Nc1cccnc1C(=O)Nc1nncc2c1CCCCC2 379.6, C-Cl in CCl 349.7; formed H-C in C 438.0, C-Cl in Nc1cccnc1C(=O)Nc1nncc2c1C(Cl)CCCC2 315.4; ΔH 729.3 - 753.4 = -24.1 kJ/mol